Effects of one substituent, calculated (isolated molecules, 298.15 K, ±0.5 kcal/mol)

Bond dissociation enthalpy

substituent: molecule | product | bond dissociation enthalpy (kcal/mol)
dimethylamino: C=Cc1cncc(N(C)C)c1 | C=Cc1cn[c]c(N(C)C)c1 + [H] | 104.5
methoxy: C=Cc1cncc(OC)c1 | C=Cc1cn[c]c(OC)c1 + [H] | 106.0
acetamido: C=Cc1cncc(NC(C)=O)c1 | C=Cc1cn[c]c(NC(C)=O)c1 + [H] | 106.1
cyclopropyl: C=Cc1cncc(C2CC2)c1 | C=Cc1cn[c]c(C2CC2)c1 + [H] | 106.3
hydroxy: C=Cc1cncc(O)c1 | C=Cc1cn[c]c(O)c1 + [H] | 106.3
acetyl: C=Cc1cncc(C(C)=O)c1 | C=Cc1cn[c]c(C(C)=O)c1 + [H] | 106.5
vinyl: C=Cc1cncc(C=C)c1 | C=Cc1[c]ncc(C=C)c1 + [H] | 106.5
isopropyl: C=Cc1cncc(C(C)C)c1 | C=Cc1cn[c]c(C(C)C)c1 + [H] | 106.6
amino: C=Cc1cncc(N)c1 | C=Cc1cn[c]c(N)c1 + [H] | 106.6
phenyl: C=Cc1cncc(-c2ccccc2)c1 | C=Cc1cn[c]c(-c2ccccc2)c1 + [H] | 106.9
aminomethyl: C=Cc1cncc(CN)c1 | C=Cc1cn[c]c(CN)c1 + [H] | 107.0
methyl: C=Cc1cncc(C)c1 | C=Cc1cn[c]c(C)c1 + [H] | 107.0
hydroxymethyl: C=Cc1cncc(CO)c1 | C=Cc1cn[c]c(CO)c1 + [H] | 107.1
mercapto: C=Cc1cncc(S)c1 | C=Cc1cn[c]c(S)c1 + [H] | 107.3
H: 3-vinylpyridine (C=Cc1cccnc1) | C=Cc1cc[c]nc1 + [H] | 107.6
formyl: C=Cc1cncc(C=O)c1 | C=Cc1cn[c]c(C=O)c1 + [H] | 107.7
methoxycarbonyl: C=Cc1cncc(C(=O)OC)c1 | C=Cc1cn[c]c(C(=O)OC)c1 + [H] | 108.5
carboxy: C=Cc1cncc(C(=O)O)c1 | C=Cc1cn[c]c(C(=O)O)c1 + [H] | 108.6
methylsulfonyl: C=Cc1cncc(S(C)(=O)=O)c1 | C=Cc1cn[c]c(S(C)(=O)=O)c1 + [H] | 108.6
nitro: C=Cc1cncc([N+](=O)[O-])c1 | C=Cc1cn[c]c([N+](=O)[O-])c1 + [H] | 109.6

Deprotonation enthalpy

substituent: molecule | product | deprotonation enthalpy (kcal/mol)
nitro: CC(C[N+](=O)[O-])[N+](=O)[O-] | C[C-](C[N+](=O)[O-])[N+](=O)[O-] | 340.7
formyl: CC(C=O)C[N+](=O)[O-] | C[C-](C=O)C[N+](=O)[O-] | 346.2
methylsulfonyl: CC(C[N+](=O)[O-])S(C)(=O)=O | C[C-](C[N+](=O)[O-])S(C)(=O)=O | 349.4
carboxy: CC(C[N+](=O)[O-])C(=O)O | C[C-](C[N+](=O)[O-])C(=O)O | 351.4
acetyl: CC(=O)C(C)C[N+](=O)[O-] | CC(=O)[C-](C)C[N+](=O)[O-] | 353.0
cyano: CC(C#N)C[N+](=O)[O-] | C[C-](C#N)C[N+](=O)[O-] | 353.7
methoxycarbonyl: COC(=O)C(C)C[N+](=O)[O-] | COC(=O)[C-](C)C[N+](=O)[O-] | 354.1
carbamoyl: CC(C[N+](=O)[O-])C(N)=O | C[C-](C[N+](=O)[O-])C(N)=O | 357.8

Oxime formation with NO

substituent: molecule | product | reaction enthalpy (kcal/mol)
methoxy: C=C(C)CC(=O)CC(O)OC | C=C(C)CC(CC(O)OC)=NO + O | -11.6
hydroxymethyl: C=C(C)CC(=O)CC(O)CO | C=C(C)CC(CC(O)CO)=NO + O | -10.4
4-cyanophenyl: C=C(C)CC(=O)CC(O)c1ccc(C#N)cc1 | C=C(C)CC(CC(O)c1ccc(C#N)cc1)=NO + O | -10.2
cyclopropyl: C=C(C)CC(=O)CC(O)C1CC1 | C=C(C)CC(CC(O)C1CC1)=NO + O | -9.9
phenyl: C=C(C)CC(=O)CC(O)c1ccccc1 | C=C(C)CC(CC(O)c1ccccc1)=NO + O | -9.8
H: C=C(C)CC(=O)CCO | C=C(C)CC(CCO)=NO + O | -9.4